Torsional profiles of C=CCC(C)=S (calculated, isolated molecules, the rest relaxed at each angle, atoms numbered as in the SMILES, hydrogens last, ±0.1 kcal/mol)

C2-C3-C4-C5 angle (degrees),relative energy (kcal/mol)
-120,1.0
-60,0.2
0,2.1
60,0.2
120,1.0
180,0.5